Calculated positions (Å), displacements from the relaxed shape (Å), forces (eV/Å, ±0.009) and work on the way back, half of force times distance (eV), a distorted molecule. Atoms in the order of the SMILES, hydrogens last

# O=C(O)[C@H](F)NCl

Positions:
O1 -0.707 0.803 -1.461
C2 0.065 0.054 -1.026
O3 1.084 -0.549 -1.677
C4 0.102 -0.315 0.465
F5 -0.895 -1.384 0.534
N6 -0.116 0.828 1.215
Cl7 -0.340 0.407 2.834
H8 0.976 -0.175 -2.665
H9 0.997 -0.806 0.745
H10 -1.037 1.104 0.944

Displacements:
O1 0.034 -0.026 0.003
C2 -0.010 -0.020 -0.014
O3 0.026 -0.048 0.033
C4 0.016 0.057 0.018
F5 -0.023 -0.011 -0.012
N6 0.088 0.052 -0.008
Cl7 -0.032 0.010 -0.068
H8 0.007 0.025 -0.041
H9 -0.040 -0.005 0.000
H10 0.060 -0.066 -0.002

Forces:
O1 -2.308 2.055 -1.704
C2 2.884 -1.961 2.245
O3 -0.995 1.574 -3.266
C4 -0.293 -2.133 -1.626
F5 0.632 1.410 0.299
N6 -0.802 -0.101 -0.323
Cl7 0.178 -0.173 1.533
H8 0.507 -1.350 2.990
H9 0.856 -0.358 0.254
H10 -0.659 1.036 -0.402

Work:
O1 0.069
C2 0.011
O3 0.105
C4 0.078
F5 0.017
N6 0.037
Cl7 0.056
H8 0.076
H9 0.016
H10 0.054

Sum of the work: 0.517 eV. Energy above the relaxed shape: 0.537 eV